# Bond strengths (calculated, gas phase, 298.15 K, machine-learned potential, ±1.9 kJ/mol)

## CP(C)N1CC1CC#N

bond: radicals formed; bond dissociation enthalpy (kJ/mol)
- C-P: methyl radical ([CH3]) + C[P]N1CC1CC#N; 305.1
- N-P: C[P]C + N#CCC1C[N]1; 311.3
- C-C: CP(C)N1[CH]C1 + [CH2]C#N; 370.8
- C-H: CP(C)N1CC1[CH]C#N + hydrogen atom ([H]); 384.1
- C-H: [CH2]P(C)N1CC1CC#N + hydrogen atom ([H]); 415.0
- C-H: CP(C)N1[CH]C1CC#N + hydrogen atom ([H]); 429.7
- C-H: CP(C)N1C[C]1CC#N + hydrogen atom ([H]); 433.4
- C-C: [CH2]C1CN1P(C)C + [C]#N; 497.6

## CS(=O)(=O)N1CC1N

- N-S: C[S](=O)=O + NC1C[N]1; 301.0
- C-S: methyl radical ([CH3]) + NC1CN1[S](=O)=O; 319.8
- C-N: CS(=O)(=O)N1[CH]C1 + amino radical ([NH2]); 408.3
- N-H: CS(=O)(=O)N1CC1[NH] + hydrogen atom ([H]); 422.8
- C-H: CS(=O)(=O)N1C[C]1N + hydrogen atom ([H]); 433.3
- C-H: [CH2]S(=O)(=O)N1CC1N + hydrogen atom ([H]); 437.3
- C-H: CS(=O)(=O)N1[CH]C1N + hydrogen atom ([H]); 439.6

## CS(=O)C1CN1CCl

- C-S: methyl radical ([CH3]) + O=[S]C1CN1CCl; 231.1
- C-S: C[S]=O + ClCN1[CH]C1; 245.7
- C-N: CS(=O)C1C[N]1 + [CH2]Cl; 335.2
- C-Cl: [CH2]N1CC1S(C)=O + chlorine atom ([Cl]); 347.0
- C-H: CS(=O)C1CN1[CH]Cl + hydrogen atom ([H]); 404.1
- C-H: [CH2]S(=O)C1CN1CCl + hydrogen atom ([H]); 429.8
- C-H: CS(=O)[C]1CN1CCl + hydrogen atom ([H]); 435.2
- C-H: CS(=O)C1[CH]N1CCl + hydrogen atom ([H]); 441.6

## CS(=O)N1CC1CO

- N-S: C[S]=O + OCC1C[N]1; 226.2
- C-S: methyl radical ([CH3]) + O=[S]N1CC1CO; 235.0
- C-H: CS(=O)N1CC1[CH]O + hydrogen atom ([H]); 382.9
- C-O: [CH2]C1CN1S(C)=O + hydroxyl radical ([OH]); 390.4
- C-C: CS(=O)N1[CH]C1 + [CH2]O; 400.5
- C-H: CS(=O)N1C[C]1CO + hydrogen atom ([H]); 433.1
- C-H: [CH2]S(=O)N1CC1CO + hydrogen atom ([H]); 436.3
- C-H: CS(=O)N1[CH]C1CO + hydrogen atom ([H]); 446.5
- O-H: CS(=O)N1CC1C[O] + hydrogen atom ([H]); 447.4

## CSC1CN1C1CC1

- C-S: methyl radical ([CH3]) + [S]C1CN1C1CC1; 297.6
- C-S: C[S] + [CH]1CN1C1CC1; 331.1
- C-N: CSC1C[N]1 + [CH]1CC1; 370.9
- C-H: [CH2]SC1CN1C1CC1 + hydrogen atom ([H]); 396.3
- C-H: CS[C]1CN1C1CC1 + hydrogen atom ([H]); 410.8
- C-H: CSC1CN1[C]1CC1 + hydrogen atom ([H]); 428.1
- C-H: CSC1[CH]N1C1CC1 + hydrogen atom ([H]); 434.4
- C-H: CSC1CN1C1[CH]C1 + hydrogen atom ([H]); 456.2

## CSC1CN1[SiH3]

- C-S: methyl radical ([CH3]) + [SiH3]N1CC1[S]; 298.8
- C-S: C[S] + [SiH3]N1[CH]C1; 323.9
- Si-H: CSC1CN1[SiH2] + hydrogen atom ([H]); 380.1
- N-Si: CSC1C[N]1 + [SiH3]; 381.0
- C-H: [CH2]SC1CN1[SiH3] + hydrogen atom ([H]); 395.9
- C-H: CS[C]1CN1[SiH3] + hydrogen atom ([H]); 408.5
- C-H: CSC1[CH]N1[SiH3] + hydrogen atom ([H]); 426.6

## CSN1CC1

- N-S: C[S] + C1C[N]1; 241.7
- C-S: methyl radical ([CH3]) + [S]N1CC1; 273.9
- C-H: [CH2]SN1CC1 + hydrogen atom ([H]); 391.4
- C-H: CSN1[CH]C1 + hydrogen atom ([H]); 431.4